## Calculated vibrations (isolated molecules, harmonic)

### CO[C@@H]1[C@@H]2C[C@H](N(C)C)[C@@H]3C[C@@H](S)N[C@@H]3[C@H](SC)[C@H]2[C@@]1(O)C=O, C16H28N2O3S2

Frequencies (harmonic, cm-1): 18, 34, 55, 67, 75, 85, 98, 104, 121, 130, 136, 143, 160, 171, 186, 190, 197, 207, 229, 236, 247, 253, 258, 269, 280, 333, 350, 362, 379, 388, 390, 397, 415, 439, 455, 492, 529, 541, 608, 617, 644, 658, 675, 697, 704, 738, 779, 792, 831, 852, 882, 900, 907, 911, 930, 940, 966, 980, 984, 996, 1026, 1036, 1048, 1060, 1068, 1086, 1090, 1108, 1118, 1124, 1132, 1143, 1162, 1170, 1174, 1183, 1186, 1193, 1203, 1217, 1225, 1230, 1245, 1256, 1260, 1268, 1281, 1294, 1297, 1306, 1322, 1329, 1337, 1354, 1358, 1359, 1364, 1376, 1391, 1402, 1404, 1415, 1418, 1438, 1441, 1444, 1474, 1478, 1483, 1488, 1492, 1493, 1498, 1502, 1507, 1511, 1519, 1524, 1762, 2702, 2937, 2954, 2970, 2980, 3014, 3016, 3027, 3032, 3037, 3048, 3050, 3052, 3057, 3067, 3072, 3080, 3082, 3083, 3087, 3120, 3126, 3136, 3143, 3145, 3153, 3572, 3782
Zero-point energy: 1142 kJ/mol
Entropy at 298.15 K (vibrations below 60 cm^-1 counted as 60): 698.2 J/(mol K)
Rotational constants (GHz): 0.250, 0.196, 0.145

### CO[C@@H]1[C@@H]2C[C@H](N(C)C)[C@H]3C[C@@H](S)N[C@@H]3[C@H](SC)[C@@H]2[C@@]1(O)C=O, C16H28N2O3S2

Frequencies (harmonic, cm-1): 28, 40, 57, 68, 70, 82, 90, 99, 115, 137, 154, 163, 168, 171, 184, 203, 212, 223, 231, 242, 246, 248, 264, 270, 297, 306, 329, 335, 378, 389, 407, 421, 427, 485, 494, 540, 563, 570, 586, 610, 630, 679, 688, 700, 710, 740, 755, 812, 841, 848, 866, 880, 889, 896, 926, 968, 983, 985, 996, 1016, 1034, 1047, 1056, 1071, 1076, 1076, 1097, 1104, 1110, 1120, 1128, 1152, 1156, 1168, 1178, 1186, 1187, 1191, 1201, 1214, 1217, 1241, 1249, 1265, 1266, 1283, 1292, 1296, 1304, 1306, 1311, 1321, 1340, 1343, 1346, 1355, 1361, 1380, 1387, 1395, 1400, 1405, 1420, 1444, 1448, 1449, 1471, 1472, 1480, 1488, 1492, 1498, 1499, 1503, 1504, 1515, 1523, 1525, 1772, 2691, 2926, 2947, 2952, 2961, 2998, 3008, 3012, 3020, 3040, 3044, 3053, 3056, 3062, 3066, 3068, 3075, 3086, 3096, 3101, 3116, 3122, 3127, 3134, 3145, 3160, 3518, 3600
Zero-point energy: 1143 kJ/mol
Entropy at 298.15 K (vibrations below 60 cm^-1 counted as 60): 694.1 J/(mol K)
Rotational constants (GHz): 0.291, 0.169, 0.145

### NC(=O)c1ccccc1C/C=N/O, C9H10N2O2

Frequencies (harmonic, cm-1): 48, 51, 79, 117, 144, 201, 223, 291, 309, 344, 356, 391, 398, 421, 484, 535, 569, 588, 607, 628, 723, 740, 775, 808, 842, 888, 901, 973, 978, 999, 1007, 1061, 1085, 1099, 1122, 1169, 1179, 1220, 1222, 1267, 1313, 1332, 1338, 1382, 1431, 1480, 1482, 1528, 1620, 1627, 1649, 1699, 1751, 3070, 3126, 3156, 3178, 3184, 3196, 3210, 3599, 3736, 3847
Zero-point energy: 477 kJ/mol
Entropy at 298.15 K (vibrations below 60 cm^-1 counted as 60): 457.4 J/(mol K)
Rotational constants (GHz): 1.081, 0.579, 0.410

### CCO[C@@H]1COC[C@@H]2CO[C@@H](Cl)C[C@@]21[C@@H](O)c1nnc[nH]1, C13H20ClN3O4

Frequencies (harmonic, cm-1): 19, 31, 51, 80, 84, 101, 115, 136, 145, 171, 179, 204, 229, 246, 259, 283, 294, 307, 352, 363, 392, 398, 414, 425, 458, 483, 531, 552, 596, 612, 648, 660, 709, 734, 763, 804, 814, 821, 829, 842, 877, 887, 917, 927, 943, 966, 968, 975, 1028, 1037, 1048, 1056, 1064, 1076, 1091, 1103, 1125, 1131, 1146, 1153, 1162, 1176, 1188, 1189, 1220, 1240, 1260, 1283, 1286, 1299, 1302, 1309, 1318, 1340, 1357, 1363, 1373, 1378, 1383, 1390, 1395, 1408, 1413, 1419, 1425, 1438, 1441, 1460, 1478, 1497, 1504, 1506, 1517, 1524, 1527, 1534, 1577, 2999, 3000, 3004, 3030, 3047, 3056, 3065, 3068, 3086, 3105, 3113, 3114, 3122, 3126, 3137, 3138, 3139, 3274, 3469, 3801
Zero-point energy: 900 kJ/mol
Entropy at 298.15 K (vibrations below 60 cm^-1 counted as 60): 592.1 J/(mol K)
Rotational constants (GHz): 0.339, 0.303, 0.210